Calculated molecules in contact (isolated molecules, best geometry found, against the relaxed molecules far apart, from a machine-learned potential, ±0.4 kJ/mol)

pair,binding energy (kJ/mol),closest contact
COC=O with [H][H],4,H···H 2.59 Å
C with N#Cc1ccccc1,6,H···C 3.11 Å
C[S@@](=O)[P@@H]CF with C=C,13,O···H 2.44 Å
C=CC(=O)CN with CS,20,O···H 2.35 Å
O=C1CCCN1 with c1ccccc1,22,H···C 2.51 Å
C#CC[C@@H](O)[SiH3] with F,22,C···H 2.17 Å
FCCC(F)F with CC(N)=O,22,H···O 2.50 Å
CC#CN with C#N,22,N···H 2.21 Å
CSCC#N with c1cnc[nH]1,27,N···H 2.06 Å
CC(=O)NCS with CNC,33,H···N 2.01 Å
CO with O=c1cc[nH]c(=O)[nH]1,48,O···H 1.90 Å
c1cc[nH+]cc1 with NC(N)=O,110,H···O 1.59 Å